Reaction energies (calculated, isolated molecules, 298.15 K, ±4 kJ/mol):

| reaction | type | heat of reaction (kJ/mol) | Gibbs energy of reaction (kJ/mol) |
| --- | --- | --- | --- |
| COC(C(N)=O)N(CN)c1cc(Br)c(Cl)c(CO)c1 + ClCl = COC(C(N)=O)N(CN)c1cc(Br)c(Cl)c(C(O)Cl)c1 + Cl | chlorination of a saturated carbon | -138.8 | -133.9 |